# Torsional profiles (computed, gas phase, the rest relaxed at each angle, atoms numbered as in the SMILES, hydrogens last, ±0.4 kJ/mol)

## NC(=O)[C@@H](F)Cl

N1-C2-C4-F5 angle (degrees): torsional energy (kJ/mol)
- 0: 1
- 30: 7
- 60: 15
- 90: 20
- 120: 19
- 150: 15
- 180: 11
- 210: 9
- 240: 9
- 270: 7
- 300: 5
- 330: 0

## C#CCC1=CC(=O)C=CC1=O

C2-C3-C4-C5 angle (degrees): torsional energy (kJ/mol)
- 0: 0
- 30: 4
- 60: 10
- 90: 9
- 120: 10
- 150: 22
- 180: 35
- 210: 22
- 240: 10
- 270: 9
- 300: 10
- 330: 4

## C=C=CO

C2-C3-O4-H8 angle (degrees): torsional energy (kJ/mol)
- 0: 0
- 30: 4
- 60: 13
- 90: 17
- 120: 14
- 150: 10
- 180: 9
- 210: 10
- 240: 14
- 270: 17
- 300: 13
- 330: 4

## C=C=CC(=O)O

C2-C3-C4-O5 angle (degrees): torsional energy (kJ/mol)
- 0: 2
- 30: 6
- 60: 17
- 90: 25
- 120: 16
- 150: 4
- 180: 0
- 210: 4
- 240: 16
- 270: 25
- 300: 17
- 330: 6

## Cc1ccc(C=C=C[SiH3])cc1

C4-C5-C6-C7 angle (degrees): torsional energy (kJ/mol)
- 0: 0
- 30: 3
- 60: 12
- 90: 18
- 120: 12
- 150: 3
- 180: 0
- 210: 3
- 240: 12
- 270: 18
- 300: 12
- 330: 3